# Calculated conformers of OCC[C@@H]1CN1 (gas phase, atoms numbered as in the SMILES, hydrogens last, machine-learned potential, ±0.1 kcal/mol)

conformer,shape,ΔE (kcal/mol)
1,H7-O1-C2-C3 -56°; O1-C2-C3-C4 67°; C2-C3-C4-C5 41°; hydrogen bond O1-H···N6 2.00 Å,0.00
2,H7-O1-C2-C3 36°; O1-C2-C3-C4 -70°; C2-C3-C4-C5 133°; hydrogen bond O1-H···N6 2.03 Å,0.53
3,H7-O1-C2-C3 64°; O1-C2-C3-C4 -61°; C2-C3-C4-C5 148°,2.19
4,H7-O1-C2-C3 -175°; O1-C2-C3-C4 63°; C2-C3-C4-C5 147°,2.26
5,H7-O1-C2-C3 67°; O1-C2-C3-C4 62°; C2-C3-C4-C5 149°,2.67